A distorted molecule: calculated positions (Å) and forces (meV/Å, ±9); atoms in the order of the SMILES, hydrogens last

**N#CCC/C=C\Cc1ccccc1**

Energy above the relaxed shape: 520 meV

atom,x (Å),y (Å),z (Å),Fx (meV/Å),Fy (meV/Å),Fz (meV/Å)
N1,-1.511,-0.634,-2.672,-3521,-1479,1418
C2,-0.546,-0.246,-3.100,4356,1991,-1423
C3,0.773,0.276,-3.558,-558,-221,-962
C4,1.839,0.266,-2.486,645,-777,267
C5,1.592,1.217,-1.386,-877,1641,2216
C6,1.220,0.940,-0.081,886,747,-2485
C7,1.021,-0.415,0.504,291,-228,515
C8,-0.210,-0.412,1.372,1719,318,3152
C9,-1.467,-0.595,0.903,193,-537,-2426
C10,-2.562,-0.609,1.718,-2853,315,281
C11,-2.434,-0.332,3.069,-253,-722,833
C12,-1.150,-0.188,3.605,-321,410,494
C13,-0.041,-0.206,2.804,-554,-323,-2721
H14,1.080,-0.356,-4.409,-83,269,319
H15,0.667,1.296,-3.945,-285,-238,59
H16,2.823,0.456,-2.929,-267,276,-206
H17,1.945,-0.743,-2.111,-145,-324,259
H18,1.650,2.316,-1.657,11,-1382,318
H19,1.087,1.788,0.595,-13,-266,-208
H20,0.917,-1.192,-0.251,109,91,-140
H21,1.918,-0.664,1.123,-692,65,-345
H22,-1.537,-0.768,-0.179,-410,49,471
H23,-3.599,-0.764,1.291,1459,139,481
H24,-3.285,-0.368,3.779,533,156,-816
H25,-1.038,-0.019,4.663,1,-13,163
H26,0.946,-0.059,3.163,626,43,486